Computed conformers (isolated molecules, atoms numbered as in the SMILES, hydrogens last, from a machine-learned potential, ±0.1 kcal/mol)

**CC(=O)[C@@]1(N(C)C)N[C@@H]2[C@@H](CCCc3ccccn3)[C@@H]2O1**

conformer,shape,energy above the lowest (kcal/mol)
1,C1-C2-C4-N5 57°; C2-C4-N5-C6 -174°; C9-C10-C11-C12 -92°; C10-C11-C12-C13 67°; C11-C12-C13-C14 67°; hydrogen bond N8-H···O3 2.16 Å,0.00
2,C1-C2-C4-N5 55°; C2-C4-N5-C6 -173°; C9-C10-C11-C12 146°; C10-C11-C12-C13 54°; C11-C12-C13-C14 55°; hydrogen bond N8-H···O3 2.12 Å,0.58
3,C1-C2-C4-N5 55°; C2-C4-N5-C6 -173°; C9-C10-C11-C12 152°; C10-C11-C12-C13 -179°; C11-C12-C13-C14 -64°; hydrogen bond N8-H···O3 2.15 Å,0.89
4,C1-C2-C4-N5 56°; C2-C4-N5-C6 -173°; C9-C10-C11-C12 155°; C10-C11-C12-C13 -177°; C11-C12-C13-C14 -61°; hydrogen bond N8-H···O3 2.14 Å,1.26
5,C1-C2-C4-N5 46°; C2-C4-N5-C6 -167°; C9-C10-C11-C12 -70°; C10-C11-C12-C13 -64°; C11-C12-C13-C14 72°,1.71

**CC(=O)[C@@]1(N(C)C)N[C@@H]2[C@H](CCCc3ccccn3)[C@@H]2O1**

conformer,shape,energy above the lowest (kcal/mol)
1,C1-C2-C4-N5 63°; C2-C4-N5-C6 -174°; C9-C10-C11-C12 -168°; C10-C11-C12-C13 66°; C11-C12-C13-C14 67°,0.00
2,C1-C2-C4-N5 63°; C2-C4-N5-C6 61°; C9-C10-C11-C12 95°; C10-C11-C12-C13 -72°; C11-C12-C13-C14 73°,0.24
3,C1-C2-C4-N5 58°; C2-C4-N5-C6 -172°; C9-C10-C11-C12 71°; C10-C11-C12-C13 -179°; C11-C12-C13-C14 178°,1.30
4,C1-C2-C4-N5 61°; C2-C4-N5-C6 -172°; C9-C10-C11-C12 91°; C10-C11-C12-C13 -65°; C11-C12-C13-C14 179°,1.35
5,C1-C2-C4-N5 59°; C2-C4-N5-C6 -172°; C9-C10-C11-C12 -159°; C10-C11-C12-C13 63°; C11-C12-C13-C14 174°,1.53

**CC(=O)[C@@]1(N)C[C@@](Br)(C[Si](C)(C)C)[C@@H]1Cc1cc([N+](=O)[O-])n[nH]1**

conformer,shape,energy above the lowest (kcal/mol)
1,C1-C2-C4-N5 -7°; C2-C4-N5-H27 178°; C6-C7-C9-Si10 -68°; C7-C9-Si10-C11 -90°; C7-C14-C15-C16 -175°; hydrogen bond N23-H···N5 2.07 Å,0.00
2,C1-C2-C4-N5 -9°; C2-C4-N5-H27 177°; C6-C7-C9-Si10 160°; C7-C9-Si10-C11 171°; C7-C14-C15-C16 -176°; hydrogen bond N23-H···N5 2.07 Å,0.48
3,C1-C2-C4-N5 -47°; C2-C4-N5-H27 167°; C6-C7-C9-Si10 -179°; C7-C9-Si10-C11 -159°; C7-C14-C15-C16 -175°; hydrogen bond N23-H···O3 1.96 Å,1.95
4,C1-C2-C4-N5 -44°; C2-C4-N5-H27 -69°; C6-C7-C9-Si10 -68°; C7-C9-Si10-C11 33°; C7-C14-C15-C16 66°,2.13
5,C1-C2-C4-N5 -43°; C2-C4-N5-H27 172°; C6-C7-C9-Si10 -69°; C7-C9-Si10-C11 -89°; C7-C14-C15-C16 67°,2.15

**CC(=O)[C@@]1(N)C[C@@](Br)(C[Si](C)(C)C)[C@H]1Cc1cc([N+](=O)[O-])n[nH]1**

conformer,shape,energy above the lowest (kcal/mol)
1,C1-C2-C4-N5 -91°; C2-C4-N5-H27 -59°; C6-C7-C9-Si10 -73°; C7-C9-Si10-C11 31°; C7-C14-C15-C16 -176°; hydrogen bond N23-H···O3 2.00 Å,0.00
2,C1-C2-C4-N5 25°; C2-C4-N5-H27 -70°; C6-C7-C9-Si10 -179°; C7-C9-Si10-C11 95°; C7-C14-C15-C16 175°,0.60
3,C1-C2-C4-N5 26°; C2-C4-N5-H27 -177°; C6-C7-C9-Si10 -72°; C7-C9-Si10-C11 34°; C7-C14-C15-C16 -77°,0.95
4,C1-C2-C4-N5 164°; C2-C4-N5-H27 158°; C6-C7-C9-Si10 -70°; C7-C9-Si10-C11 35°; C7-C14-C15-C16 170°; hydrogen bond N23-H···N5 1.99 Å,1.77
5,C1-C2-C4-N5 17°; C2-C4-N5-H27 174°; C6-C7-C9-Si10 -69°; C7-C9-Si10-C11 32°; C7-C14-C15-C16 172°,2.33

**CC(=O)[C@@]1(N)C[C@](Br)(C[Si](C)(C)C)[C@H]1Cc1cc([N+](=O)[O-])n[nH]1**

conformer,shape,energy above the lowest (kcal/mol)
1,C1-C2-C4-N5 -90°; C2-C4-N5-H27 175°; C6-C7-C9-Si10 -70°; C7-C9-Si10-C11 47°; C7-C14-C15-C16 -172°; hydrogen bond N23-H···O3 1.97 Å,0.00
2,C1-C2-C4-N5 -95°; C2-C4-N5-H27 -58°; C6-C7-C9-Si10 -162°; C7-C9-Si10-C11 -169°; C7-C14-C15-C16 -172°; hydrogen bond N23-H···O3 1.96 Å,0.81
3,C1-C2-C4-N5 22°; C2-C4-N5-H27 62°; C6-C7-C9-Si10 -174°; C7-C9-Si10-C11 -89°; C7-C14-C15-C16 174°,1.62
4,C1-C2-C4-N5 -101°; C2-C4-N5-H27 -49°; C6-C7-C9-Si10 -66°; C7-C9-Si10-C11 164°; C7-C14-C15-C16 -67°,2.17
5,C1-C2-C4-N5 87°; C2-C4-N5-H27 48°; C6-C7-C9-Si10 -71°; C7-C9-Si10-C11 168°; C7-C14-C15-C16 -170°; hydrogen bond N23-H···N5 1.95 Å,2.85

**CC(=O)[C@@]1(N)C[C@@H](C)N1C(=O)O**

conformer,shape,energy above the lowest (kcal/mol)
1,C1-C2-C4-N5 141°; C2-C4-N5-H16 48°; C7-N9-C10-O11 -156°; N9-C10-O12-H24 178°,0.00
2,C1-C2-C4-N5 15°; C2-C4-N5-H16 -63°; C7-N9-C10-O11 163°; N9-C10-O12-H24 -179°,0.14
3,C1-C2-C4-N5 151°; C2-C4-N5-H16 -63°; C7-N9-C10-O11 21°; N9-C10-O12-H24 -178°,0.92
4,C1-C2-C4-N5 4°; C2-C4-N5-H16 -64°; C7-N9-C10-O11 -16°; N9-C10-O12-H24 -180°,1.35
5,C1-C2-C4-N5 155°; C2-C4-N5-H16 21°; C7-N9-C10-O11 13°; N9-C10-O12-H24 179°; hydrogen bond N5-H···O3 2.14 Å,2.16